Heats of reaction (calculated, gas phase, 298.15 K, ±1.8 to 5 kJ/mol)

reaction	reaction enthalpy (kJ/mol)	Gibbs energy of reaction (kJ/mol)
CN(C)c1cccc(Br)n1 + ClCl = CN(C)c1ccc(Cl)c(Br)n1 + Cl	-110	-108
CN(C)c1cccc(Br)n1 + ClCl = CN(CCl)c1cccc(Br)n1 + Cl	-136	-130
CN(C)c1cccc(Br)n1 + O[N+](=O)[O-] = CN(C)c1nc(Br)ccc1[N+](=O)[O-] + O	-100	-91
CN(C)c1cccc(Br)n1 + ClCl = CN(C)c1nc(Br)ccc1Cl + Cl	-102	-97
Sc1cocc1-c1ccccc1 + ClCl = Sc1coc(Cl)c1-c1ccccc1 + Cl	-112	-110
Sc1cocc1-c1ccccc1 + ClCl = Sc1c(-c2ccccc2)coc1Cl + Cl	-111	-109
Sc1cocc1-c1ccccc1 + O[N+](=O)[O-] = O=[N+]([O-])c1occ(S)c1-c1ccccc1 + O	-98	-93
Sc1cocc1-c1ccccc1 + O[N+](=O)[O-] = O=[N+]([O-])c1ccccc1-c1cocc1S + O	-115	-106
C=CC(OC=CC1CC1)[N+](=O)[O-] + BrBr = O=[N+]([O-])C(OC=CC1CC1)C(Br)CBr	-112	-61
C=CC(OC=CC1CC1)[N+](=O)[O-] + C = C=CC + O=[N+]([O-])COC=CC1CC1	22	13
C=CC(OC=CC1CC1)[N+](=O)[O-] + C = C=COC(C=C)[N+](=O)[O-] + CC1CC1	19	12
C=CC(OC=CC1CC1)[N+](=O)[O-] + BrBr = C=CC(OC(Br)C(Br)C1CC1)[N+](=O)[O-]	-117	-66
O=S(=O)(Nc1ccccc1)C1CCCCCCN1 + ClCl = O=S(=O)(Nc1cccc(Cl)c1)C1CCCCCCN1 + Cl	-121	-118
O=S(=O)(Nc1ccccc1)C1CCCCCCN1 + ClCl = O=S(=O)(Nc1ccccc1)C1CCCC(Cl)CCN1 + Cl	-135	-130
O=S(=O)(Nc1ccccc1)C1CCCCCCN1 + O[N+](=O)[O-] = O=[N+]([O-])c1ccc(NS(=O)(=O)C2CCCCCCN2)cc1 + O	-131	-123
O=S(=O)(Nc1ccccc1)C1CCCCCCN1 + ClCl = O=S(=O)(Nc1ccccc1)C1CCCCC(Cl)CN1 + Cl	-136	-134
CSC=[O+][O-] + OO = CS(=O)C=[O+][O-] + O	-182	-175
CSC=[O+][O-] + ClCl = [O-][O+]=CSCCl + Cl	-104	-101
C=C(C)PCN + Br = CC(C)(Br)PCN	-70	-25
C=C(C)PCN + C=CC=C = CC1(PCN)CC=CCC1	-153	-87
C=C(C)PCN + [H][H] = CC(C)PCN	-114	-79
C=C(C)PCN + C = C=CPCN + CC	24	21
OCCN=CCCl + ClCl = OC(Cl)CN=CCCl + Cl	-144	-141
OCCN=CCCl + C = C=NCCO + CCCl	24	17
OCCN=CCCl + ClCl = OCC(Cl)N=CCCl + Cl	-125	-123
OCCN=CCCl + O = OCC=NCCO + Cl	12	14
C=CC1(Oc2ccnnc2)CCC(CN(C)C)C1 + C = C=CC1(Oc2ccnnc2)CCC(C)C1 + CN(C)C	14	7
C=CC1(Oc2ccnnc2)CCC(CN(C)C)C1 + BrBr = CN(C)CC1CCC(Oc2ccnnc2)(C(Br)CBr)C1	-103	-52
C=CC1(Oc2ccnnc2)CCC(CN(C)C)C1 + Cl = CC(Cl)C1(Oc2ccnnc2)CCC(CN(C)C)C1	-72	-25
C=CC1(Oc2ccnnc2)CCC(CN(C)C)C1 + ClCl = C=CC1(Oc2ccnnc2)CCC(Cl)(CN(C)C)C1 + Cl	-129	-125